**Deprotonation enthalpies of C#CCCOCP(C)C (computed, gas phase, 298.15 K, ±0.5 kcal/mol)**

ion formed       atom  deprotonation enthalpy (kcal/mol)
[C-]#CCCOCP(C)C  C     376.9